Calculated positions (Å), displacements from the relaxed shape (Å), forces (eV/Å, ±0.009) and work on the way back, half of force times distance (eV), distorted molecules. Atoms in the order of the SMILES, hydrogens last

# COc1ccc(/C=C(/O)CC(N)=O)cc1

atom  x (Å)   y (Å)   z (Å)   dx (Å)  dy (Å)  dz (Å)  Fx (eV/Å)  Fy (eV/Å)  Fz (eV/Å)  work (eV)
C1    -0.928  4.543   -0.812  0.000   0.000   0.000   -0.125     0.027      -0.229     0.000
O2    -0.294  4.011   0.334   0.000   0.000   0.000   -0.084     -0.373     -0.580     0.000
C3    0.163   2.732   0.244   0.000   0.000   0.000   1.386      3.336      7.102      0.000
C4    0.186   1.819   -0.615  0.139   -0.111  0.271   -6.598     4.841      -12.749    2.455
C5    0.562   0.633   -0.862  0.000   0.000   0.000   2.911      -6.296     1.366      0.000
C6    1.177   0.105   0.270   0.000   0.000   0.000   0.643      -1.361     0.336      0.000
C7    1.727   -1.258  0.318   0.000   0.000   0.000   0.090      -0.038     0.140      0.000
C8    1.107   -2.381  -0.073  0.000   0.000   0.000   0.025      0.028      0.002      0.000
O9    1.775   -3.562  -0.040  0.000   0.000   0.000   -0.011     -0.004     -0.012     0.000
C10   -0.313  -2.451  -0.569  0.000   0.000   0.000   0.007      0.005      -0.031     0.000
C11   -1.083  -3.539  0.149   0.000   0.000   0.000   -0.043     0.006      0.024      0.000
N12   -2.259  -3.174  0.701   0.000   0.000   0.000   0.005      -0.018     0.005      0.000
O13   -0.667  -4.689  0.205   0.000   0.000   0.000   0.014      -0.003     -0.007     0.000
C14   1.298   0.944   1.389   0.000   0.000   0.000   0.094      -0.082     0.144      0.000
C15   0.799   2.233   1.383   0.000   0.000   0.000   0.293      0.548      1.286      0.000
H16   -0.251  4.561   -1.667  0.000   0.000   0.000   -0.036     0.005      0.001      0.000
H17   -1.212  5.558   -0.554  0.000   0.000   0.000   0.018      -0.002     0.052      0.000
H18   -1.821  3.971   -1.071  0.000   0.000   0.000   0.044      0.042      -0.017     0.000
H19   -0.416  2.298   -1.788  0.000   0.000   0.000   1.483      -1.117     3.009      0.000
H20   0.501   0.034   -1.761  0.000   0.000   0.000   -0.208     0.512      -0.043     0.000
H21   2.726   -1.381  0.720   0.000   0.000   0.000   0.004      -0.023     0.003      0.000
H22   1.114   -4.275  -0.027  0.000   0.000   0.000   0.005      -0.008     0.001      0.000
H23   -0.794  -1.483  -0.460  0.000   0.000   0.000   -0.013     -0.001     0.008      0.000
H24   -0.317  -2.720  -1.629  0.000   0.000   0.000   -0.001     -0.004     0.007      0.000
H25   -2.542  -2.214  0.739   0.000   0.000   0.000   -0.002     -0.006     -0.003     0.000
H26   -2.773  -3.862  1.223   0.000   0.000   0.000   0.008      0.017      -0.009     0.000
H27   1.787   0.567   2.277   0.000   0.000   0.000   -0.014     0.004      -0.013     0.000
H28   0.889   2.872   2.248   0.000   0.000   0.000   0.106      -0.035     0.207      0.000

Sum of the work: 2.455 eV. Energy above the relaxed shape: 2.856 eV

# C=C(C)/C=C/C=C/CO

atom  x (Å)   y (Å)   z (Å)   dx (Å)  dy (Å)  dz (Å)  Fx (eV/Å)  Fy (eV/Å)  Fz (eV/Å)  work (eV)
C1    3.487   0.909   0.812   -0.011  -0.014  0.012   1.621      2.870      0.919      0.023
C2    2.473   0.108   0.484   -0.016  0.021   -0.025  4.011      -1.463     1.434      0.065
C3    2.715   -1.315  0.387   -0.007  0.064   0.098   1.808      -3.768     -4.665     0.355
C4    1.253   0.603   0.402   0.123   0.001   0.004   -10.665    1.596      -1.053     0.657
C5    -0.024  -0.158  0.062   -0.068  -0.021  -0.041  4.405      0.846      1.275      0.185
C6    -1.383  0.402   0.034   -0.095  -0.018  0.044   2.725      -4.316     -0.924     0.111
C7    -2.411  -0.366  -0.322  -0.031  -0.064  -0.019  -2.753     1.353      0.759      0.008
C8    -3.830  0.274   -0.443  -0.085  -0.011  -0.005  4.030      3.148      0.142      0.189
O9    -4.322  0.023   -1.683  -0.033  -0.050  0.053   -1.849     -0.541     -1.603     -0.002
H10   4.520   0.512   0.943   0.005   -0.057  0.056   -1.007     0.547      -0.087     0.021
H11   3.276   2.050   1.020   -0.043  0.072   0.065   0.657      -2.425     -0.582     0.120
H12   2.351   -1.618  -0.765  -0.054  0.059   -0.054  0.951      0.518      2.650      0.082
H13   2.157   -2.040  0.964   0.003   -0.064  -0.039  -0.291     0.440      0.606      0.026
H14   3.850   -1.687  0.386   0.073   -0.066  -0.015  -2.403     1.249      0.213      0.131
H15   1.051   1.704   0.663   0.045   0.038   0.096   0.543      -1.658     -0.563     0.046
H16   0.157   -1.272  -0.112  0.012   -0.070  -0.043  -0.646     1.652      0.087      0.064
H17   -1.478  1.374   0.252   -0.086  -0.113  0.092   -0.531     3.510      0.550      0.150
H18   -2.454  -1.438  -0.401  -0.165  -0.070  0.084   0.647      -0.212     -0.347     0.061
H19   -4.471  -0.149  0.244   -0.026  0.048   0.001   -1.504     -0.824     1.437      0.000
H20   -3.739  1.477   -0.191  -0.022  0.126   0.003   -0.233     -2.775     -0.553     0.173
H21   -3.753  0.245   -2.416  -0.094  -0.172  -0.044  0.487      0.253      0.305      0.051

Sum of the work: 2.517 eV. Energy above the relaxed shape: 2.645 eV

# CS/C=C/[C@@H]1C[C@@H]1Oc1ccccc1

atom  x (Å)   y (Å)   z (Å)   dx (Å)  dy (Å)  dz (Å)  Fx (eV/Å)  Fy (eV/Å)  Fz (eV/Å)  work (eV)
C1    -3.011  -1.041  0.675   -0.060  -0.015  -0.023  11.484     2.720      3.373      0.404
S2    -2.675  -2.190  -0.493  -0.025  0.138   0.005   1.356      -3.080     -1.666     0.234
C3    -0.917  -2.497  -0.354  -0.008  -0.079  0.128   0.352      0.573      -3.250     0.232
C4    -0.039  -1.659  0.283   0.027   0.100   -0.036  -1.533     -4.081     -1.874     0.191
C5    1.379   -1.912  0.184   -0.019  -0.075  0.008   -1.903     2.682      -0.539     0.085
C6    2.171   -1.896  1.340   -0.120  -0.122  -0.062  4.690      0.902      -1.268     0.297
C7    2.162   -0.582  0.479   -0.056  0.023   -0.012  2.139      -4.148     -1.419     0.099
O8    1.598   0.522   0.949   0.044   0.016   -0.070  -0.698     1.074      2.512      0.095
C9    0.860   1.333   0.197   0.021   0.059   0.057   -2.984     1.346      -1.943     0.047
C10   0.053   2.364   0.855   -0.057  0.047   0.146   1.150      -2.470     -6.142     0.539
C11   -0.759  3.124   -0.125  -0.099  -0.015  -0.027  3.680      -2.845     3.358      0.206
C12   -0.748  3.120   -1.421  -0.039  0.189   0.055   9.978      -13.100    6.040      1.266
C13   -0.042  1.891   -2.030  -0.067  -0.001  0.002   0.244      1.155      -0.249     0.009
C14   0.735   1.033   -1.304  -0.068  -0.024  -0.071  -0.416     2.685      4.426      0.175
H15   -2.599  -1.185  1.769   0.048   0.148   0.071   -0.993     -0.702     -1.791     0.139
H16   -2.291  -0.093  0.470   0.135   0.023   0.060   -2.315     -1.313     0.003      0.171
H17   -3.930  -0.932  0.705   0.092   -0.084  0.013   -8.558     1.817      0.249      0.468
H18   -0.566  -3.121  -1.346  -0.035  -0.037  -0.097  -0.789     1.248      2.870      0.148
H19   -0.471  -1.096  1.008   -0.032  0.000   -0.081  -0.604     2.025      2.111      0.076
H20   1.602   -2.555  -0.593  -0.154  -0.113  0.053   0.869      -0.872     -1.602     0.060
H21   3.131   -2.421  1.475   -0.061  -0.055  0.065   -0.516     0.163      -0.810     0.015
H22   1.878   -1.622  2.227   0.083   0.037   -0.128  -2.598     0.796      4.680      0.393
H23   3.047   -0.407  -0.093  -0.015  -0.043  0.049   0.442      -0.051     -0.409     0.012
H24   0.169   2.503   1.878   0.010   0.041   0.099   -0.281     0.502      1.461      -0.081
H25   -1.247  3.868   0.222   -0.022  -0.076  -0.126  -3.482     4.908      3.094      0.343
H26   -1.164  3.495   -2.064  0.147   -0.075  0.041   -8.430     8.303      -10.995    1.156
H27   -0.006  1.663   -3.116  0.001   -0.055  -0.018  -0.503     0.711      0.674      0.026
H28   1.420   0.310   -1.633  0.066   0.068   0.044   0.216      -0.948     -0.890     0.045

Sum of the work: 6.851 eV. Energy above the relaxed shape: 6.696 eV

# COC(=O)[C@@H]1C=N1

atom  x (Å)   y (Å)   z (Å)   dx (Å)  dy (Å)  dz (Å)  Fx (eV/Å)  Fy (eV/Å)  Fz (eV/Å)  work (eV)
C1    0.690   2.135   0.595   0.052   0.050   0.028   2.266      -1.983     -2.847     0.031
O2    0.586   0.589   0.711   0.006   -0.078  -0.056  7.220      7.724      6.917      0.473
C3    -0.234  0.200   -0.012  -0.058  0.184   0.116   -6.578     -10.165    -9.508     1.296
O4    -0.796  0.565   -1.036  -0.028  0.019   -0.004  -0.206     2.219      1.156      -0.022
C5    -0.202  -1.394  0.095   -0.027  0.050   -0.045  -0.012     2.914      2.572      -0.015
C6    -0.640  -2.281  -0.852  -0.055  0.060   0.072   11.836     -3.969     -12.728    0.903
N7    -1.575  -2.156  -0.268  -0.051  0.000   -0.146  -12.021    2.064      9.287      0.371
H8    -0.300  2.401   0.634   0.057   -0.114  -0.005  -2.141     1.137      -0.062     0.126
H9    1.227   2.448   1.453   -0.052  -0.016  0.100   0.736      0.187      0.355      0.003
H10   1.148   2.362   -0.491  0.096   0.053   -0.079  -0.922     -0.429     2.836      0.168
H11   0.420   -1.749  0.885   0.025   0.042   -0.102  -0.158     -0.426     0.804      0.052
H12   -0.386  -2.835  -1.812  -0.026  0.034   0.023   -0.018     0.728      1.219      -0.027

Sum of the work: 3.359 eV. Energy above the relaxed shape: 3.313 eV